Isomers of C7H9FN2O, calculated (gas phase, 298.15 K, ±0.5 kcal/mol)

isomer	relative enthalpy (kcal/mol)
CC(=O)Nc1ccc(CF)[nH]1	0.0
OCCc1ccnc(CF)n1	13.3
CC(=O)Cc1cc(CF)n[nH]1	18.8